# Computed proton affinities (isolated molecules, 298.15 K, machine-learned potential, ±2 kJ/mol)

## C#Cc1ncc(C2CC2)cn1

ion formed: atom | proton affinity (kJ/mol)
- C#Cc1ncc(C2CC2)c[nH+]1: N | 918

## C#Cc1ncc(C=C)cn1

- C#Cc1ncc(C=C)c[nH+]1: N | 905

## C#Cc1ncc(CC)cn1

- C#Cc1ncc(CC)c[nH+]1: N | 913